Isomers (calculated, gas phase, 298.15 K)

C10H13ClN2O5 (±1.2 kJ/mol):

| isomer | relative enthalpy (kJ/mol) |
| --- | --- |
| CO/C(Cl)=C/c1c[nH]c([C@H](C)O)c1[C@@H](O)[N+](=O)[O-] | 0 |
| CO/C(Cl)=C\c1c[nH]c([C@H](C)O)c1[C@@H](O)[N+](=O)[O-] | 0 |
| CO/C(Cl)=C/c1c[nH]c([C@H](C)O)c1[C@H](O)[N+](=O)[O-] | 4 |
| CO/C(Cl)=C\c1c[nH]c([C@H](C)O)c1[C@H](O)[N+](=O)[O-] | 4 |

C9H13N (±0.8 kJ/mol):

| isomer | relative enthalpy (kJ/mol) |
| --- | --- |
| C=C(/C=C/CC#N)C(C)C | 0 |
| C=C(/C=C\CC#N)C(C)C | 11 |

C10H16N6O7S (±1.4 kJ/mol):

| isomer | relative enthalpy (kJ/mol) |
| --- | --- |
| CN(CS(C)(=O)=O)[C@]1(C)O[C@@]1(C)NC(=O)N(C(=O)O)c1nnon1 | 0 |
| CN(CS(C)(=O)=O)[C@]1(C)O[C@]1(C)NC(=O)N(C(=O)O)c1nnon1 | 6 |

C15H16ClN (±3 kJ/mol):

| isomer | relative enthalpy (kJ/mol) |
| --- | --- |
| Cc1ccc([C@H](N)Cc2ccc(Cl)cc2)cc1 | 0 |
| N[C@H](Cc1ccccc1)Cc1ccc(Cl)cc1 | 4 |
| Cc1ccc(CC[C@H](Cl)c2ccncc2)cc1 | 9 |
| CN(C)c1cccc(Cc2ccccc2)c1Cl | 61 |